# Weakest bonds (calculated, isolated molecules, 298.15 K, machine-learned potential, ±0.02 eV)

| molecule | weakest bond | bond dissociation enthalpy (eV) |
| --- | --- | --- |
| CN(C)C1CCCC(C(=O)OO)C1 | O-O | 2.003 |